Computed reaction enthalpies from bond strengths (gas phase, 298.15 K, bond dissociation enthalpies in kcal/mol, ±0.6 kcal/mol)

C=COC(C=Cc1ccc(OC)cc1)CCl + Cl -> C=COC(C=Cc1ccc(OC)c(Cl)c1)CCl + [H][H]; broken C-H in C=COC(C=Cc1ccc(OC)cc1)CCl 112.8, Cl-H in Cl 103.0; formed C-Cl in C=COC(C=Cc1ccc(OC)c(Cl)c1)CCl 94.8, H-H in [H][H] 104.1; ΔH 215.8 - 198.9 = 16.9 kcal/mol

C=COC(C=Cc1ccncc1)S(C)(=O)=O + OO -> C=COO + CS(=O)(=O)C(O)C=Cc1ccncc1; broken O-C in C=COC(C=Cc1ccncc1)S(C)(=O)=O 46.4, O-O in OO 50.1; formed O-O in C=COO 21.8, C-O in CS(=O)(=O)C(O)C=Cc1ccncc1 79.5; ΔH 96.5 - 101.3 = -4.8 kcal/mol